Calculated conformers (gas phase, atoms numbered as in the SMILES, hydrogens last, ±0.1 kcal/mol)

CC(C)[C@@H]1CS[C@H](Cl)N1

conformer: shape; ΔE (kcal/mol)
1: C1-C2-C4-C5 -69°; 0.00
2: C1-C2-C4-C5 -180°; 1.26
3: C1-C2-C4-C5 -165°; 2.08
4: C1-C2-C4-C5 -57°; 2.14
5: C1-C2-C4-C5 -66°; 2.25

CC(=O)/C(C[C@@H]1CO1)=N/O

conformer: shape | ΔE (kcal/mol)
1: C1-C2-C4-C5 179°; C2-C4-C5-C6 93°; C4-C5-C6-C7 -92°; C4-N9-O10-H19 -178° | 0.00
2: C1-C2-C4-C5 -178°; C2-C4-C5-C6 -82°; C4-C5-C6-C7 -92°; C4-N9-O10-H19 178° | 0.50
3: C1-C2-C4-C5 171°; C2-C4-C5-C6 -108°; C4-C5-C6-C7 135°; C4-N9-O10-H19 179° | 0.85
4: C1-C2-C4-C5 -179°; C2-C4-C5-C6 71°; C4-C5-C6-C7 143°; C4-N9-O10-H19 180° | 0.87

CC(=O)/C(C[C@@H]1CO1)=N\O

1: C1-C2-C4-C5 6°; C2-C4-C5-C6 82°; C4-C5-C6-C7 37°; C4-N9-O10-H19 -2°; hydrogen bond O10-H···O3 1.66 Å | 0.00
2: C1-C2-C4-C5 -135°; C2-C4-C5-C6 74°; C4-C5-C6-C7 41°; C4-N9-O10-H19 178° | 1.04
3: C1-C2-C4-C5 114°; C2-C4-C5-C6 -76°; C4-C5-C6-C7 134°; C4-N9-O10-H19 -177° | 1.68
4: C1-C2-C4-C5 -154°; C2-C4-C5-C6 60°; C4-C5-C6-C7 138°; C4-N9-O10-H19 180° | 2.10
5: C1-C2-C4-C5 -119°; C2-C4-C5-C6 65°; C4-C5-C6-C7 -90°; C4-N9-O10-H19 177° | 2.45

Nc1ccc([C@@H]2O[C@@H]2C2CC2)cc1

1: H14-N1-C2-C3 -156°; C4-C5-C6-O7 4°; O7-C8-C9-C10 94° | 0.00
2: H14-N1-C2-C3 -26°; C4-C5-C6-O7 -23°; O7-C8-C9-C10 -11° | 1.14
3: H14-N1-C2-C3 -156°; C4-C5-C6-O7 151°; O7-C8-C9-C10 -14° | 1.19
4: H14-N1-C2-C3 26°; C4-C5-C6-O7 -171°; O7-C8-C9-C10 -174° | 2.14
5: H14-N1-C2-C3 -28°; C4-C5-C6-O7 -167°; O7-C8-C9-C10 -109° | 2.19

Nc1ccc([C@@H]2O[C@H]2C2CC2)cc1

1: H14-N1-C2-C3 -156°; C4-C5-C6-O7 -160°; O7-C8-C9-C10 22° | 0.00
2: H14-N1-C2-C3 158°; C4-C5-C6-O7 22°; O7-C8-C9-C10 -98° | 0.76
3: H14-N1-C2-C3 -156°; C4-C5-C6-O7 21°; O7-C8-C9-C10 129° | 1.40

O=[N+]([O-])[C@@H](O)/C=C/S

1: O1-N2-C4-O5 -20°; N2-C4-O5-H10 29°; N2-C4-C6-C7 -125°; C6-C7-S8-H13 -2°; hydrogen bond O5-H···O1 2.02 Å | 0.00
2: O1-N2-C4-O5 -21°; N2-C4-O5-H10 30°; N2-C4-C6-C7 -123°; C6-C7-S8-H13 176°; hydrogen bond O5-H···O1 2.03 Å | 0.28
3: O1-N2-C4-O5 150°; N2-C4-O5-H10 44°; N2-C4-C6-C7 111°; C6-C7-S8-H13 2° | 0.80
4: O1-N2-C4-O5 -35°; N2-C4-O5-H10 48°; N2-C4-C6-C7 108°; C6-C7-S8-H13 -175° | 1.08